A distorted molecule, calculated positions (Å), relaxed positions (Å), forces (eV/Å, ±0.009) and work on the way back, half of force times distance (eV). Atoms in the order of the SMILES, hydrogens last

c1csc(-c2cc([C@H]3CO3)no2)c1

| atom | x (Å) | y (Å) | z (Å) | x0 (Å) | y0 (Å) | z0 (Å) | Fx (eV/Å) | Fy (eV/Å) | Fz (eV/Å) | work (eV) |
| --- | --- | --- | --- | --- | --- | --- | --- | --- | --- | --- |
| C1 | 0.12 | 1.96 | -3.78 | 0.08 | 2.07 | -3.51 | -6.13 | 0.42 | 7.55 | 1.16 |
| C2 | 1.17 | 1.25 | -3.45 | 1.31 | 1.47 | -3.58 | 0.50 | 4.43 | -10.28 | 1.19 |
| S3 | 1.74 | 0.49 | -2.30 | 1.63 | 0.52 | -2.20 | 1.60 | -3.44 | 7.67 | 0.24 |
| C4 | 0.39 | 1.06 | -1.33 | 0.12 | 0.92 | -1.50 | -4.99 | 2.00 | -4.34 | 0.90 |
| C5 | -0.33 | 0.42 | -0.30 | -0.26 | 0.40 | -0.20 | 0.49 | 0.79 | 2.36 | 0.13 |
| C6 | 0.16 | -0.35 | 0.67 | 0.36 | -0.42 | 0.69 | 10.55 | -3.62 | -5.48 | 1.13 |
| C7 | -0.63 | -0.50 | 1.67 | -0.57 | -0.50 | 1.76 | -1.24 | -2.27 | 5.25 | 0.20 |
| C8 | -0.32 | -1.35 | 3.06 | -0.45 | -1.26 | 3.01 | -12.75 | 15.24 | -3.24 | 1.60 |
| C9 | 0.06 | -2.54 | 3.02 | 0.09 | -2.62 | 3.01 | 4.81 | -9.92 | -4.38 | 0.49 |
| O10 | 0.83 | -1.44 | 3.51 | 0.89 | -1.52 | 3.44 | 6.99 | -0.57 | 1.77 | 0.17 |
| N11 | -1.68 | 0.18 | 1.41 | -1.65 | 0.22 | 1.53 | -3.42 | 1.71 | 1.53 | 0.07 |
| O12 | -1.49 | 0.88 | 0.21 | -1.46 | 0.79 | 0.28 | -0.35 | -0.70 | -0.44 | 0.01 |
| C13 | -0.58 | 1.77 | -2.26 | -0.60 | 1.76 | -2.31 | 2.63 | -0.80 | -1.41 | 0.01 |
| H14 | -0.33 | 2.72 | -4.43 | -0.31 | 2.72 | -4.28 | 1.10 | -0.93 | -0.15 | 0.00 |
| H15 | 1.78 | 1.59 | -4.20 | 2.03 | 1.54 | -4.38 | 3.17 | -0.66 | -1.95 | 0.59 |
| H16 | 1.31 | -0.90 | 0.44 | 1.33 | -0.87 | 0.62 | -3.47 | 1.62 | 1.12 | 0.09 |
| H17 | -1.11 | -0.85 | 3.74 | -1.14 | -0.97 | 3.80 | 0.82 | -1.41 | -0.61 | 0.05 |
| H18 | 0.44 | -2.95 | 1.93 | 0.39 | -3.06 | 2.06 | -0.99 | 0.53 | 3.23 | 0.21 |
| H19 | -0.27 | -3.12 | 3.79 | -0.21 | -3.31 | 3.78 | -0.46 | -2.47 | 1.44 | 0.21 |
| H20 | -1.66 | 1.94 | -2.06 | -1.58 | 2.13 | -2.04 | 1.13 | 0.03 | 0.37 | 0.05 |

Sum of the work: 8.51 eV. Energy above the relaxed shape: 8.70 eV